**Enthalpies of isomers (calculated, gas phase, 298.15 K, ±1.2 kJ/mol)**

C3H3NO2:

isomer: enthalpy above the lowest of these (kJ/mol)
O=[N+]([O-])C1=CC1: 400
[O-][N+]#C[C@@H]1CO1: 247
C#CC[N+](=O)[O-]: 300
CC(=O)C#[N+][O-]: 124
O=[N+]([O-])C1C=C1: 340
N#C[C@@H]1COO1: 270
O=C(O)[C@@H]1C=N1: 0
CC#C[N+](=O)[O-]: 339

C11H10:

CC#C/C=C\c1ccccc1: 2
CC#C/C=C/c1ccccc1: 0

C13H12N2O4S:

O=C[C@@H]1C[C@@H](O)[C@H]1S(=O)(=O)c1ccc2cncnc2c1: 5
O=C[C@@H]1C[C@H](O)[C@@H]1S(=O)(=O)c1ccc2cncnc2c1: 17
O=C[C@@H]1C[C@H](O)[C@H]1S(=O)(=O)c1ccc2cncnc2c1: 0
O=C[C@@H]1C[C@@H](O)[C@@H]1S(=O)(=O)c1ccc2cncnc2c1: 11

C13H14ClN5O2:

O=Cc1cnnc2nnc(NC[C@@H]3CC[C@@H](Cl)C3)c(O)c12: 1
O=Cc1cnnc2nnc(NC[C@@H]3CC[C@H](Cl)C3)c(O)c12: 0

C6H12N2O2S:

CN(C)/N=C\C=C/S(C)(=O)=O: 36
CN(C)/N=C\C=C\S(C)(=O)=O: 26
CN(C)/N=C/C=C\S(C)(=O)=O: 4
CN(C)/N=C/C=C/S(C)(=O)=O: 0

C11H17N3O3S:

O=S(=O)(Nc1cnno1)[C@@H]1CCC[C@H]2CCC[C@H]21: 6
O=S(=O)(Nc1cnno1)[C@@H]1CCC[C@@H]2CCC[C@H]21: 0
O=S(=O)(Nc1cnno1)[C@@H]1CCC[C@@H]2CCC[C@@H]21: 3
O=S(=O)(Nc1cnno1)[C@@H]1CCC[C@H]2CCC[C@@H]21: 12